## Reaction energies (calculated, gas phase, 298.15 K, ±2 kJ/mol)

reaction: type | reaction enthalpy (kJ/mol)
- CP(C)C=CC#N + water, O ⇌ CP(C)C(O)CC#N: addition of water to the C=C bond | -31.9
- CP(C)C=CC#N + chlorine, ClCl ⇌ CP(C=CC#N)CCl + hydrogen chloride, Cl: chlorination of a saturated carbon | -109.9
- CP(C)C=CC#N + hydrogen chloride, Cl ⇌ CP(C)C(Cl)CC#N: addition of hydrogen chloride to the C=C bond | -53.1
- CP(C)C=CC#N + methane, C ⇌ C=CP(C)C + acetonitrile, CC#N: exchange of groups with methane | 14.6
- CP(C)C=CC#N + hydrogen chloride, Cl ⇌ CP(C)CC(Cl)C#N: addition of hydrogen chloride to the C=C bond | -36.8
- CP(C)C=CC#N + hydrogen bromide, Br ⇌ CP(C)C(Br)CC#N: addition of hydrogen bromide to the C=C bond | -63.6
- CP(C)C=CC#N + hydrogen bromide, Br ⇌ CP(C)CC(Br)C#N: addition of hydrogen bromide to the C=C bond | -47.5
- CP(C)C=CC#N + bromine, BrBr ⇌ CP(C)C(Br)C(Br)C#N: addition of bromine to the C=C bond | -85.7